# Enthalpies of isomers (calculated, gas phase, 298.15 K, machine-learned potential, ±2 kJ/mol)

## C9H17NO

isomer                     relative enthalpy (kJ/mol)
CC(=O)/C=C/N(C)CC(C)C      0.0
C=C(C)/C=C/N(C)CCOC        131.0
CN(/C=C/CCO)CC1CC1         139.7
CN(/C=C/C1CC1)CCCO         144.3
C=C(C)CN(C)/C=C/COC        148.0
CC(C)/C=C/N(C)C[C@@H]1CO1  157.1

## C10H17NOSi

isomer                         relative enthalpy (kJ/mol)
CC(C)[SiH2]OCc1ccc(N)cc1       0.0
C[Si](C)(C)[C@@H](O)Cc1ccncc1  32.0
C[Si](C)(C)COCc1ccncc1         77.0
COc1ccc([C@@H](CN)C[SiH3])cc1  171.2
C[Si](C)(C)c1cc(C2CCC2)no1     193.6